**Heats of reaction, computed (isolated molecules, 298.15 K, ±0.8 kcal/mol)**

reaction	type	ΔH (kcal/mol)	Gibbs energy of reaction (kcal/mol)	log10 K
CC#Cc1cccc(S(C)(=O)=O)c1 + hydrogen ([H][H]) ⇌ CC=Cc1cccc(S(C)(=O)=O)c1	hydrogenation of the C#C bond to C=C	-39.5	-29.9	21.9
CC#Cc1cccc(S(C)(=O)=O)c1 + methane (C) ⇌ propyne (C#CC) + Cc1cccc(S(C)(=O)=O)c1	exchange of groups with methane	7.0	6.1	-4.5
CC#Cc1cccc(S(C)(=O)=O)c1 + chlorine (ClCl) ⇌ CC#Cc1ccc(Cl)c(S(C)(=O)=O)c1 + hydrogen chloride (Cl)	chlorination of the aromatic ring	-25.4	-24.7	18.1
CC#Cc1cccc(S(C)(=O)=O)c1 + nitric acid (O[N+](=O)[O-]) ⇌ CC#Cc1ccc([N+](=O)[O-])c(S(C)(=O)=O)c1 + water (O)	nitration of the aromatic ring with nitric acid	-22.7	-21.0	15.4
CC#Cc1cccc(S(C)(=O)=O)c1 + nitric acid (O[N+](=O)[O-]) ⇌ CC#Cc1cc([N+](=O)[O-])cc(S(C)(=O)=O)c1 + water (O)	nitration of the aromatic ring with nitric acid	-27.8	-26.4	19.4
CC#Cc1cccc(S(C)(=O)=O)c1 + chlorine (ClCl) ⇌ CC#Cc1cccc(S(C)(=O)=O)c1Cl + hydrogen chloride (Cl)	chlorination of the aromatic ring	-24.9	-23.9	17.5
CC#Cc1cccc(S(C)(=O)=O)c1 + chlorine (ClCl) ⇌ CC#Cc1cccc(S(=O)(=O)CCl)c1 + hydrogen chloride (Cl)	chlorination of a saturated carbon	-23.2	-22.4	16.4
CC#Cc1cccc(S(C)(=O)=O)c1 + chlorine (ClCl) ⇌ CS(=O)(=O)c1cccc(C#CCCl)c1 + hydrogen chloride (Cl)	chlorination of a saturated carbon	-23.6	-22.5	16.5